**Tautomers (calculated, gas phase, 298.15 K, machine-learned potential, ±0.6 kcal/mol)**

| tautomer A | tautomer B | ΔH (A to B) (kcal/mol) | ΔG (A to B) (kcal/mol) | B at equilibrium (%) |
| --- | --- | --- | --- | --- |
| O=C(O)C1CCC(c2cccs2)CC1 | OC(O)=C1CCC(c2cccs2)CC1 | 25.8 | 25.3 | <1 |
| COC=NC(=O)Cc1ccc(C)cc1 | COC=NC(O)=Cc1ccc(C)cc1 | 11.4 | 11.8 | <1 |
| CC(=O)Oc1ccc(C(=O)O)cc1 | C=C(O)Oc1ccc(C(=O)O)cc1 | 24.6 | 25.0 | <1 |
| COC(=O)C1CCN(C(C)C)C(=O)C1 | COC(O)=C1C=C(O)N(C(C)C)CC1 | 46.0 | 45.6 | <1 |
| COC(=O)C1CCN(C(C)C)C(=O)C1 | COC(O)=C1CCN(C(C)C)C(=O)C1 | 27.2 | 26.6 | <1 |
| COC(=O)C1CCN(C(C)C)C(=O)C1 | COC(=O)C1C=C(O)N(C(C)C)CC1 | 22.4 | 22.7 | <1 |
| COc1nc2c(C(=O)NCC(=O)O)c(S(N)(=O)=O)ncc2[nH]1 | COc1nc2cnc(S(N)(=O)=O)c(C(=O)NCC(=O)O)c2[nH]1 | -4.6 | -4.8 | >99 |
| COc1nc2c(C(=O)NCC(=O)O)c(S(N)(=O)=O)ncc2[nH]1 | COC1=NC2=CN=C(S(N)(=O)=O)C(C(=O)NCC(=O)O)C2=N1 | 31.8 | 31.6 | <1 |
| COc1nc2c(C(=O)NCC(=O)O)c(S(N)(=O)=O)ncc2[nH]1 | COC1=Nc2cnc(S(N)(=O)=O)c(=C(O)NC=C(O)O)c2=N1 | 30.1 | 30.7 | <1 |
| COc1nc2c(C(=O)NCC(=O)O)c(S(N)(=O)=O)ncc2[nH]1 | COc1nc2c[nH]c(S(N)(=O)=O)c(C(=O)NCC(=O)O)c-2n1 | 0.5 | 1.4 | 9 |
| NC(=O)c1cccc(C(=O)NCS)c1 | N=C(O)c1cccc(C(=O)NCS)c1 | 11.9 | 12.2 | <1 |
| NC(=O)c1cccc(C(=O)NCS)c1 | NC(=O)c1cccc(C(O)=NCS)c1 | 12.6 | 12.7 | <1 |
| NC(=O)c1cccc(C(=O)NCS)c1 | N=C(O)c1cccc(C(O)=NCS)c1 | 24.2 | 24.7 | <1 |
| CC(=O)OC1CCC(=O)C([N+](=O)[O-])C1 | C=C(O)OC1CC=C(O)C([N+](=O)[O-])C1 | 33.9 | 35.1 | <1 |
| CC(=O)OC1CCC(=O)C([N+](=O)[O-])C1 | CC(=O)OC1CC=C(O)C([N+](=O)[O-])C1 | 6.8 | 7.2 | <1 |
| CC(=O)OC1CCC(=O)C([N+](=O)[O-])C1 | C=C(O)OC1CCC(=O)C([N+](=O)[O-])C1 | 26.9 | 27.7 | <1 |
| CC(=O)OC1CCC(=O)C([N+](=O)[O-])C1 | CC(=O)OC1CC=C(O)C(=[N+]([O-])O)C1 | 11.8 | 12.1 | <1 |
| Cc1ccc(CC(=O)NCC(N)=O)cc1 | Cc1ccc(C=C(O)NCC(=N)O)cc1 | 35.5 | 35.7 | <1 |
| Cc1ccc(CC(=O)NCC(N)=O)cc1 | Cc1ccc(CC(=O)NCC(=N)O)cc1 | 11.5 | 12.1 | <1 |
| Cc1ccc(CC(=O)NCC(N)=O)cc1 | Cc1ccc(CC(O)=NCC(=N)O)cc1 | 26.6 | 26.8 | <1 |
| Cc1ccc(CC(=O)NCC(N)=O)cc1 | Cc1ccc(CC(O)=NCC(N)=O)cc1 | 14.2 | 14.6 | <1 |